Calculated tautomeric equilibria (isolated molecules, 298.15 K, ±3 kJ/mol)

tautomer A,tautomer B,ΔH (A to B) (kJ/mol),ΔG (A to B) (kJ/mol)
CC(=O)CC(=O)Nc1cccc(OC(C)=O)c1,C=C(O)Oc1cccc(NC(O)=CC(C)=O)c1,123.8,128.0
CC(=O)CC(=O)Nc1cccc(OC(C)=O)c1,C=C(O)CC(=O)Nc1cccc(OC(=C)O)c1,155.5,162.1
CC(=O)CC(=O)Nc1cccc(OC(C)=O)c1,C=C(O)Oc1cccc(NC(=O)CC(C)=O)c1,105.8,108.2
CC(=O)CC(=O)Nc1cccc(OC(C)=O)c1,C=C(O)C=C(O)Nc1cccc(OC(=C)O)c1,234.5,239.2
CC(=O)Oc1ncccc1CN,C=C(O)Oc1ncccc1CN,86.7,90.5
NCNC(=O)C(N)Cl,NCN=C(O)C(N)Cl,50.4,53.3
NCNC(=O)C(N)Cl,N=C(Cl)C(O)NCN,92.0,95.3
NCNC(=O)C(N)Cl,NCNC(O)=C(N)Cl,107.9,110.0
CC(=O)c1ccc2c(C(=O)O)c[nH]c2c1,CC(=O)c1ccc2c(c1)N=CC2C(=O)O,75.8,75.0
CC(=O)c1ccc2c(C(=O)O)c[nH]c2c1,CC(=O)C1C=CC2=C(C(=O)O)C=NC2=C1,153.0,150.7
CC(=O)c1ccc2c(C(=O)O)c[nH]c2c1,CC(=O)c1ccc2c(c1)N=CC2=C(O)O,121.7,120.1
CC(=O)c1ccc2c(C(=O)O)c[nH]c2c1,C=C(O)c1ccc2c(C(=O)O)c[nH]c2c1,55.5,56.9